Computed bond lengths and angles (isolated molecules, atoms numbered as in the SMILES, hydrogens last)

**CN([C@@H]1CCCO1)[C@@H]1CCOc2cn[nH]c2S1**

{"bond": "C1-N2", "length_angstrom": 1.458}
{"bond": "N2-C3", "length_angstrom": 1.445}
{"bond": "C3-C4", "length_angstrom": 1.533}
{"bond": "C4-C5", "length_angstrom": 1.526}
{"bond": "C5-C6", "length_angstrom": 1.519}
{"bond": "C6-O7", "length_angstrom": 1.424}
{"bond": "N2-C8", "length_angstrom": 1.437}
{"bond": "C8-C9", "length_angstrom": 1.525}
{"bond": "C9-C10", "length_angstrom": 1.520}
{"bond": "C10-O11", "length_angstrom": 1.426}
{"bond": "O11-C12", "length_angstrom": 1.360}
{"bond": "C12:C13", "length_angstrom": 1.406}
{"bond": "C13:N14", "length_angstrom": 1.330}
{"bond": "N14:N15", "length_angstrom": 1.340}
{"bond": "N15:C16", "length_angstrom": 1.361}
{"bond": "C16-S17", "length_angstrom": 1.746}
{"bond": "O7-C3", "length_angstrom": 1.436}
{"bond": "S17-C8", "length_angstrom": 1.876}
{"bond": "C16:C12", "length_angstrom": 1.385}

{"angle": "C1-N2-C3", "value_degrees": 113.5}
{"angle": "C1-N2-C8", "value_degrees": 111.8}
{"angle": "C3-N2-C8", "value_degrees": 115.7}
{"angle": "N2-C3-C4", "value_degrees": 113.4}
{"angle": "N2-C3-O7", "value_degrees": 112.7}
{"angle": "C4-C3-O7", "value_degrees": 106.3}
{"angle": "C3-C4-C5", "value_degrees": 103.7}
{"angle": "C4-C5-C6", "value_degrees": 101.3}
{"angle": "C5-C6-O7", "value_degrees": 104.6}
{"angle": "C6-O7-C3", "value_degrees": 109.4}
{"angle": "N2-C8-C9", "value_degrees": 112.8}
{"angle": "N2-C8-S17", "value_degrees": 113.3}
{"angle": "C9-C8-S17", "value_degrees": 111.5}
{"angle": "C8-C9-C10", "value_degrees": 114.9}

**O=C(NNc1csc(/N=C/[C@H]2C[C@@H](NO)C2)c1F)Nc1conn1**

{"bond": "O1=C2", "length_angstrom": 1.215}
{"bond": "C2-N3", "length_angstrom": 1.389}
{"bond": "N3-N4", "length_angstrom": 1.394}
{"bond": "N4-C5", "length_angstrom": 1.407}
{"bond": "C5:C6", "length_angstrom": 1.366}
{"bond": "C6:S7", "length_angstrom": 1.717}
{"bond": "S7:C8", "length_angstrom": 1.724}
{"bond": "C8-N9", "length_angstrom": 1.390}
{"bond": "N9=C10", "length_angstrom": 1.279}
{"bond": "C10-C11", "length_angstrom": 1.479}
{"bond": "C11-C12", "length_angstrom": 1.553}
{"bond": "C12-C13", "length_angstrom": 1.545}
{"bond": "C13-N14", "length_angstrom": 1.447}
{"bond": "N14-O15", "length_angstrom": 1.438}
{"bond": "C13-C16", "length_angstrom": 1.534}
{"bond": "C8:C17", "length_angstrom": 1.368}
{"bond": "C17-F18", "length_angstrom": 1.344}
{"bond": "C2-N19", "length_angstrom": 1.361}
{"bond": "N19-C20", "length_angstrom": 1.381}
{"bond": "C20:C21", "length_angstrom": 1.355}
{"bond": "C21:O22", "length_angstrom": 1.343}
{"bond": "O22:N23", "length_angstrom": 1.398}
{"bond": "N23:N24", "length_angstrom": 1.264}
{"bond": "C17:C5", "length_angstrom": 1.417}
{"bond": "N24:C20", "length_angstrom": 1.370}
{"bond": "C16-C11", "length_angstrom": 1.552}

{"angle": "O1-C2-N3", "value_degrees": 121.5}
{"angle": "O1-C2-N19", "value_degrees": 124.0}
{"angle": "N3-C2-N19", "value_degrees": 114.5}
{"angle": "C2-N3-N4", "value_degrees": 118.2}
{"angle": "N3-N4-C5", "value_degrees": 115.2}
{"angle": "N4-C5-C6", "value_degrees": 126.8}
{"angle": "N4-C5-C17", "value_degrees": 121.6}
{"angle": "C6-C5-C17", "value_degrees": 111.5}
{"angle": "C5-C6-S7", "value_degrees": 111.5}
{"angle": "C6-S7-C8", "value_degrees": 92.8}
{"angle": "S7-C8-N9", "value_degrees": 118.4}
{"angle": "S7-C8-C17", "value_degrees": 109.4}
{"angle": "N9-C8-C17", "value_degrees": 132.1}
{"angle": "C8-N9-C10", "value_degrees": 118.8}

**O=C(NNc1csc(/N=C\[C@H]2C[C@@H](NO)C2)c1F)Nc1conn1**

{"bond": "O1=C2", "length_angstrom": 1.215}
{"bond": "C2-N3", "length_angstrom": 1.388}
{"bond": "N3-N4", "length_angstrom": 1.411}
{"bond": "N4-C5", "length_angstrom": 1.416}
{"bond": "C5:C6", "length_angstrom": 1.365}
{"bond": "C6:S7", "length_angstrom": 1.717}
{"bond": "S7:C8", "length_angstrom": 1.728}
{"bond": "C8-N9", "length_angstrom": 1.390}
{"bond": "N9=C10", "length_angstrom": 1.281}
{"bond": "C10-C11", "length_angstrom": 1.487}
{"bond": "C11-C12", "length_angstrom": 1.556}
{"bond": "C12-C13", "length_angstrom": 1.535}
{"bond": "C13-N14", "length_angstrom": 1.448}
{"bond": "N14-O15", "length_angstrom": 1.440}
{"bond": "C13-C16", "length_angstrom": 1.538}
{"bond": "C8:C17", "length_angstrom": 1.365}
{"bond": "C17-F18", "length_angstrom": 1.337}
{"bond": "C2-N19", "length_angstrom": 1.363}
{"bond": "N19-C20", "length_angstrom": 1.382}
{"bond": "C20:C21", "length_angstrom": 1.355}
{"bond": "C21:O22", "length_angstrom": 1.343}
{"bond": "O22:N23", "length_angstrom": 1.399}
{"bond": "N23:N24", "length_angstrom": 1.264}
{"bond": "C17:C5", "length_angstrom": 1.421}
{"bond": "N24:C20", "length_angstrom": 1.370}
{"bond": "C16-C11", "length_angstrom": 1.551}

{"angle": "O1-C2-N3", "value_degrees": 121.3}
{"angle": "O1-C2-N19", "value_degrees": 124.1}
{"angle": "N3-C2-N19", "value_degrees": 114.6}
{"angle": "C2-N3-N4", "value_degrees": 118.8}
{"angle": "N3-N4-C5", "value_degrees": 113.1}
{"angle": "N4-C5-C6", "value_degrees": 127.1}
{"angle": "N4-C5-C17", "value_degrees": 121.8}
{"angle": "C6-C5-C17", "value_degrees": 111.1}
{"angle": "C5-C6-S7", "value_degrees": 111.9}
{"angle": "C6-S7-C8", "value_degrees": 92.5}
{"angle": "S7-C8-N9", "value_degrees": 119.6}
{"angle": "S7-C8-C17", "value_degrees": 109.4}
{"angle": "N9-C8-C17", "value_degrees": 130.4}
{"angle": "C8-N9-C10", "value_degrees": 120.1}